## Computed conformers of COc1c(O)nc(CCO)c(NO)c1C(=O)[C@@H](NO)c1nnns1 (isolated molecules, atoms numbered as in the SMILES, hydrogens last, ±0.1 kcal/mol)

conformer: shape | ΔE (kcal/mol)
- 1: C1-O2-C3-C4 -52°; C3-C4-O5-H28 179°; N6-C7-C8-C9 79°; C7-C8-C9-O10 64°; C8-C9-O10-H33 -115°; hydrogen bond O10-H···N22 2.28 Å; hydrogen bond O13-H···O10 1.91 Å | 0.00
- 2: C1-O2-C3-C4 -72°; C3-C4-O5-H28 -179°; N6-C7-C8-C9 -96°; C7-C8-C9-O10 -73°; C8-C9-O10-H33 -56°; hydrogen bond N12-H···O16 2.29 Å; hydrogen bond O13-H···O10 1.89 Å; hydrogen bond N18-H···O13 2.18 Å | 3.92
- 3: C1-O2-C3-C4 94°; C3-C4-O5-H28 7°; N6-C7-C8-C9 92°; C7-C8-C9-O10 71°; C8-C9-O10-H33 -166°; hydrogen bond N12-H···O10 2.04 Å; hydrogen bond O19-H···O16 2.13 Å | 6.11
- 4: C1-O2-C3-C4 -64°; C3-C4-O5-H28 -179°; N6-C7-C8-C9 85°; C7-C8-C9-O10 -178°; C8-C9-O10-H33 -71°; hydrogen bond O13-H···O16 2.06 Å | 7.07
- 5: C1-O2-C3-C4 68°; C3-C4-O5-H28 177°; N6-C7-C8-C9 113°; C7-C8-C9-O10 78°; C8-C9-O10-H33 -73°; hydrogen bond N12-H···O16 2.02 Å; hydrogen bond O13-H···O10 1.99 Å; hydrogen bond O19-H···O16 2.08 Å | 7.10